Bonds broken and formed, calculated (isolated molecules, 298.15 K, bond dissociation enthalpies in kJ/mol, machine-learned potential, ±2 kJ/mol):

C#Cc1cccc(OCC(=O)O)c1 + CCl → COCC(=O)O + C#Cc1cccc(Cl)c1
Broken: O-C in C#Cc1cccc(OCC(=O)O)c1 425.3, C-Cl in CCl 349.7
Formed: O-C in COCC(=O)O 354.2, C-Cl in C#Cc1cccc(Cl)c1 404.3
ΔH = 775.0 - 758.5 = 16.5 kJ/mol

C#Cc1cccc(OCCO)c1 + [H][H] → C#Cc1cccc(OC)c1 + CO
Broken: C-C in C#Cc1cccc(OCCO)c1 361.2, H-H in [H][H] 435.4
Formed: C-H in C#Cc1cccc(OC)c1 409.5, C-H in CO 401.6
ΔH = 796.6 - 811.1 = -14.5 kJ/mol